Calculated geometry and vibrations (isolated molecules, Å, at the energy minimum):

C=C(/C=C\SC)C(C)C, C8H14S

23
C=C(/C=C\SC)C(C)C
H -2.3176 -0.1153 0.4603
S -1.7724 1.1301 -1.7708
H -0.5423 2.1492 -3.5795
H -0.4308 -0.5089 -2.9055
C -1.5615 1.8026 -3.4304
H 0.4126 0.1831 3.2150
H 2.2786 0.1106 -0.0578
H 0.5911 -1.6728 -1.1388
C 0.9742 -0.8537 1.3991
C 0.7319 -0.8110 2.8995
H 2.9778 -0.0374 1.5585
C -0.2694 -0.6290 0.5658
C -1.4396 -0.2269 1.0801
C -0.0978 -0.8790 -0.8692
H -0.0305 -1.5267 3.2047
H 1.3432 -1.8535 1.1426
H -2.2425 2.6455 -3.5168
H -1.8211 1.0597 -4.1812
C 2.0571 0.1543 1.0076
H -1.5581 -0.0330 2.1358
H 1.6534 -1.0450 3.4316
H 1.7229 1.1667 1.2389
C -0.6592 -0.2096 -1.8895

Frequencies (harmonic, cm-1): 34, 62, 72, 138, 163, 201, 227, 242, 283, 303, 344, 374, 408, 488, 591, 639, 713, 725, 754, 774, 835, 921, 923, 932, 952, 974, 977, 982, 1004, 1119, 1141, 1181, 1225, 1246, 1334, 1354, 1378, 1398, 1408, 1418, 1457, 1479, 1491, 1494, 1500, 1510, 1521, 1631, 1676, 3002, 3031, 3035, 3049, 3105, 3110, 3117, 3118, 3139, 3140, 3151, 3158, 3165, 3244
Zero-point energy: 125.2 kcal/mol
Entropy at 298.15 K (vibrations below 60 cm^-1 counted as 60): 439.8 J/(mol K)
Rotational constants (GHz): 3.076, 0.634, 0.592

C=C(C)NC(=O)NOc1ccccc1, C10H12N2O2

26
C=C(C)NC(=O)NOc1ccccc1
C -1.9080 1.2914 2.3748
C -2.7939 2.8338 0.6226
H -0.1672 0.8421 0.6827
C 2.5742 -2.7660 0.1645
H 1.7875 -4.6331 -0.5532
H 3.1427 -0.7512 0.6920
H 3.3243 -3.2261 0.7917
C -0.4745 1.8845 -1.0066
C 0.7572 -2.9497 -1.3954
C 1.5140 -0.7962 -0.6927
H 1.1365 1.7599 -2.1849
H -2.7415 1.6660 2.9608
H -0.0933 -1.0855 -2.0787
H 0.0840 -3.5547 -1.9858
H -3.5859 3.0967 1.3064
N -0.8017 1.4905 0.2501
H -2.7591 3.2895 -0.3509
H -2.0082 0.2089 2.2802
O 1.4831 0.5898 -0.6360
C 1.7126 -3.5565 -0.5916
O -1.0372 2.7156 -1.6840
H -0.9837 1.4933 2.9189
C 2.4801 -1.3827 0.1175
N 0.5981 1.1588 -1.5749
C -1.8852 1.9425 1.0266
C 0.6449 -1.5619 -1.4542

Frequencies (harmonic, cm-1): 22, 29, 43, 95, 107, 152, 195, 220, 275, 310, 348, 391, 417, 440, 495, 509, 542, 548, 582, 619, 672, 702, 709, 757, 766, 804, 823, 841, 889, 912, 915, 963, 984, 1002, 1016, 1034, 1042, 1076, 1078, 1093, 1102, 1171, 1179, 1233, 1277, 1328, 1333, 1348, 1417, 1428, 1443, 1491, 1492, 1501, 1524, 1582, 1645, 1649, 1714, 1787, 3032, 3092, 3152, 3181, 3188, 3195, 3205, 3214, 3234, 3294, 3558, 3635
Zero-point energy: 131.6 kcal/mol
Entropy at 298.15 K (vibrations below 60 cm^-1 counted as 60): 478.8 J/(mol K)
Rotational constants (GHz): 1.308, 0.366, 0.329

Clc1ccc([C@@H]2C[C@@H]2C2CC2)cc1, C12H13Cl

26
Clc1ccc([C@@H]2C[C@@H]2C2CC2)cc1
C 0.3416 -1.7743 -0.0766
H 1.1400 2.3568 -2.1492
H 0.1051 -3.5516 1.1159
H 0.8830 -0.1007 -2.3997
H -0.8010 1.0613 0.8563
H -2.8999 2.4011 0.9346
H 3.3341 -0.9786 2.2240
C -0.5494 1.1610 -1.3047
C -2.6939 0.4274 -0.0738
H -1.1234 1.2718 -2.2166
C 1.0719 -0.6037 -0.2953
C -1.3676 1.1329 -0.0628
H -2.9186 2.4854 -0.8839
C 0.6740 -2.6494 0.9477
H -2.9926 -0.1141 0.8105
H 2.7309 0.5692 0.3859
C 1.7532 -2.3480 1.7692
H -3.0099 -0.0145 -1.0079
C -2.6383 1.9307 -0.0006
H -0.5064 -1.9946 -0.7116
C 2.4972 -1.1941 1.5764
C 0.8128 1.7962 -1.2870
H 1.1455 2.1874 -0.3358
C 0.6905 0.3023 -1.4135
C 2.1503 -0.3297 0.5424
Cl 2.1708 -3.4301 3.0562

Frequencies (harmonic, cm-1): 28, 42, 65, 125, 144, 221, 247, 295, 313, 346, 409, 417, 475, 500, 568, 641, 644, 734, 748, 774, 808, 828, 838, 841, 850, 916, 925, 964, 970, 983, 999, 1019, 1035, 1049, 1068, 1073, 1091, 1119, 1122, 1126, 1140, 1194, 1195, 1202, 1226, 1230, 1262, 1302, 1320, 1325, 1401, 1428, 1462, 1473, 1500, 1525, 1535, 1615, 1647, 3140, 3140, 3143, 3146, 3152, 3164, 3182, 3187, 3210, 3212, 3226, 3231, 3240
Zero-point energy: 135.4 kcal/mol
Entropy at 298.15 K (vibrations below 60 cm^-1 counted as 60): 452.8 J/(mol K)
Rotational constants (GHz): 1.447, 0.355, 0.315

C[C@@](N)(Cc1ncsn1)C[C@@H]1C[C@@H]1N, C9H16N4S

30
C[C@@](N)(Cc1ncsn1)C[C@@H]1C[C@@H]1N
H -3.2324 0.1285 -0.4323
C -0.3753 -1.0887 2.2540
H 2.1150 -0.4822 -3.4403
H -0.2408 -0.3017 -2.6908
C -2.3004 -0.1534 -0.9264
N -0.9413 1.3517 0.3820
C 1.9317 -0.2001 -2.4147
H -2.1422 0.5236 -1.7633
H 0.9765 2.3296 -0.5416
C -1.5057 -0.9144 1.2948
H 2.4929 2.4767 -1.1746
N 1.7550 1.8253 -0.9471
H 0.0661 -1.7189 -0.5952
H 2.6671 -0.5329 -1.6962
H -1.8331 1.7533 0.6505
H -2.3387 -0.4291 1.8081
C 0.5058 -0.1198 -1.9294
H -0.3481 1.4198 1.2030
N 0.1651 -0.0044 2.9034
H -1.8274 -1.9070 0.9816
C 1.1634 -0.4164 3.6397
H 1.7667 0.2352 4.2522
S 1.4017 -2.0963 3.5236
H 1.0277 1.7304 -2.9891
N 0.1522 -2.2767 2.4679
C 0.1571 -0.6292 -0.5563
C -1.1367 -0.0649 0.0511
C 1.3065 1.1356 -2.1250
H 0.9855 -0.4057 0.1186
H -2.4138 -1.1680 -1.3083

Frequencies (harmonic, cm-1): 35, 45, 54, 126, 140, 153, 194, 254, 273, 280, 303, 307, 316, 372, 374, 416, 434, 496, 504, 520, 580, 636, 698, 767, 784, 804, 819, 833, 852, 869, 871, 878, 903, 909, 948, 958, 978, 1012, 1028, 1040, 1054, 1086, 1122, 1142, 1169, 1175, 1187, 1242, 1256, 1262, 1290, 1302, 1323, 1348, 1352, 1389, 1411, 1419, 1426, 1443, 1471, 1474, 1497, 1503, 1512, 1525, 1637, 1669, 3024, 3030, 3044, 3080, 3100, 3101, 3110, 3131, 3139, 3162, 3233, 3234, 3465, 3494, 3546, 3592
Zero-point energy: 160.0 kcal/mol
Entropy at 298.15 K (vibrations below 60 cm^-1 counted as 60): 491.4 J/(mol K)
Rotational constants (GHz): 0.950, 0.387, 0.341

C[C@@](N)(Cc1ncsn1)C[C@@H]1C[C@H]1N, C9H16N4S

30
C[C@@](N)(Cc1ncsn1)C[C@@H]1C[C@H]1N
H -0.7910 -1.8438 -0.1590
H 1.2206 -0.2743 -2.8805
C 1.6962 0.5649 -0.3748
H -3.1265 0.5999 1.4808
H 2.5973 0.5905 -0.9881
C -1.2850 0.1756 0.3116
C 2.0782 0.5800 1.0714
H 1.7535 1.9214 3.9726
C 0.8895 -0.6772 -0.7939
H 2.2742 -1.9239 0.0601
H -2.4745 1.8409 -1.8240
H 1.1168 1.4653 -0.5687
S 3.0533 -0.0263 3.1872
C -2.6562 -0.1404 0.8522
C -2.4808 0.2245 -0.5917
H 0.1415 -1.1718 1.1599
N 1.5524 1.5292 1.9119
H -0.8989 1.1438 0.6032
N 1.8165 -1.8115 -0.8376
N -2.9526 1.5236 -0.9909
C -0.2774 -0.9363 0.1762
C 2.0086 1.3146 3.1179
H -2.5645 -0.5948 -1.3004
H -2.8760 -1.1710 1.0911
H -0.3053 0.3883 -2.2607
C 0.3803 -0.4563 -2.2125
H -3.9410 1.4962 -1.2029
H -0.1472 -1.3441 -2.5655
N 2.8962 -0.3228 1.5779
H 1.3019 -2.6643 -1.0229

Frequencies (harmonic, cm-1): 26, 41, 51, 101, 121, 128, 230, 240, 263, 269, 296, 306, 323, 336, 360, 384, 432, 482, 493, 518, 522, 632, 694, 760, 785, 818, 829, 843, 848, 859, 880, 882, 896, 916, 936, 958, 967, 992, 1000, 1048, 1065, 1114, 1121, 1144, 1154, 1183, 1224, 1234, 1240, 1256, 1268, 1278, 1310, 1337, 1349, 1377, 1390, 1411, 1423, 1445, 1478, 1483, 1496, 1502, 1509, 1511, 1658, 1662, 3006, 3034, 3046, 3066, 3094, 3109, 3126, 3130, 3142, 3168, 3234, 3238, 3477, 3500, 3566, 3585
Zero-point energy: 159.5 kcal/mol
Entropy at 298.15 K (vibrations below 60 cm^-1 counted as 60): 498.1 J/(mol K)
Rotational constants (GHz): 0.978, 0.381, 0.318

C[C@@](N)(Cc1ncsn1)C[C@H]1C[C@@H]1N, C9H16N4S

30
C[C@@](N)(Cc1ncsn1)C[C@H]1C[C@@H]1N
H 1.2517 0.1259 -2.4813
H -1.7823 -0.4946 -0.4737
S -1.1935 3.5636 -0.2611
N -1.2593 0.6665 2.6875
C -0.8491 1.3007 -1.0097
N -1.7090 2.0020 -0.2974
H 0.5715 -3.1719 -1.2812
H 0.3912 1.4322 1.4984
C 0.1829 -1.0515 -1.2006
H -0.8430 -2.7520 -0.3118
C 0.0015 0.5543 2.0090
C 0.1707 3.2145 -1.2151
H -0.9241 -2.6785 -2.0802
H 1.8277 -1.5720 0.0607
H -1.5336 -0.2972 -2.2072
H 2.0740 -0.0492 2.5221
H -1.1931 1.3159 3.4601
N 0.2311 1.9533 -1.5520
H 0.7721 -0.8512 3.5272
H -0.4387 -1.5160 1.5079
N 0.9240 -0.8325 -2.4465
H -1.9577 1.0256 2.0474
C -1.0699 -0.1622 -1.2273
H 1.7405 -1.4324 -2.4625
C 0.3192 -0.7592 1.3541
H 1.5838 0.1560 -0.0942
H 0.9023 3.9502 -1.5110
C -0.2872 -2.5021 -1.2147
C 1.0582 -0.7933 0.0410
C 1.0384 -0.3446 2.6120

Frequencies (harmonic, cm-1): 49, 62, 78, 111, 132, 150, 217, 248, 266, 283, 302, 314, 332, 336, 368, 376, 436, 479, 491, 512, 522, 640, 688, 761, 790, 812, 831, 835, 848, 865, 878, 888, 907, 920, 939, 960, 976, 985, 1010, 1049, 1058, 1115, 1126, 1134, 1175, 1186, 1233, 1242, 1248, 1257, 1269, 1286, 1313, 1327, 1343, 1379, 1394, 1415, 1427, 1443, 1464, 1488, 1498, 1506, 1509, 1520, 1656, 1666, 3011, 3034, 3048, 3057, 3079, 3110, 3113, 3126, 3140, 3167, 3232, 3235, 3480, 3491, 3568, 3576
Zero-point energy: 159.8 kcal/mol
Entropy at 298.15 K (vibrations below 60 cm^-1 counted as 60): 490.7 J/(mol K)
Rotational constants (GHz): 0.771, 0.553, 0.389